## Reaction enthalpies from bond strengths, calculated (gas phase, 298.15 K, bond dissociation enthalpies in kJ/mol, ±2 kJ/mol)

Clc1ccc[nH]1 + CCl (chloromethane) -> C (methane) + Clc1cccn1Cl
Broken: H-N in Clc1ccc[nH]1 375.7, C-Cl in CCl (chloromethane) 349.7
Formed: H-C in C (methane) 438.0, N-Cl in Clc1cccn1Cl 172.8
ΔH = 725.4 - 610.8 = 114.6 kJ/mol

COP(=O)(OC)OCCCCCl + [H][H] (hydrogen) -> CCCCCl + COP(=O)(O)OC
Broken: C-O in COP(=O)(OC)OCCCCCl 393.3, H-H in [H][H] (hydrogen) 435.4
Formed: C-H in CCCCCl 423.9, O-H in COP(=O)(O)OC 475.8
ΔH = 828.7 - 899.7 = -71.0 kJ/mol